Calculated positions (bohr) and forces (hartree/bohr, ±0.00018), a distorted molecule. Atoms in the order of the SMILES, hydrogens last

CSc1cccc(CCc2ccccc2)c1:

Energy above the relaxed shape: 0.0380 hartree

C1: at (0.126, 5.183, 3.181); force (0.0003, -0.0002, 0.0000)
S2: at (0.072, 6.495, 0.051); force (0.0000, 0.0000, -0.0003)
C3: at (1.041, 3.931, -1.829); force (-0.0001, 0.0005, 0.0003)
C4: at (0.972, 4.281, -4.450); force (0.0002, -0.0010, 0.0026)
C5: at (1.677, 2.328, -6.044); force (0.0017, -0.0049, -0.0062)
C6: at (2.434, 0.006, -5.059); force (0.0199, -0.0568, -0.0476)
C7: at (2.515, -0.362, -2.457); force (0.0027, -0.0077, -0.0042)
C8: at (3.165, -2.901, -1.365); force (0.0004, -0.0009, 0.0003)
C9: at (0.802, -4.552, -0.946); force (-0.0003, -0.0001, 0.0004)
C10: at (-1.017, -3.379, 0.897); force (0.0003, -0.0003, -0.0002)
C11: at (-3.082, -1.978, 0.056); force (-0.0004, 0.0003, -0.0002)
C12: at (-4.676, -0.769, 1.761); force (-0.0002, 0.0001, 0.0002)
C13: at (-4.222, -0.945, 4.343); force (0.0004, -0.0003, 0.0004)
C14: at (-2.168, -2.344, 5.207); force (-0.0004, 0.0002, -0.0007)
C15: at (-0.584, -3.551, 3.492); force (-0.0002, 0.0004, 0.0001)
C16: at (1.835, 1.621, -0.854); force (-0.0005, 0.0019, -0.0020)
H17: at (2.039, 4.699, 3.761); force (-0.0001, 0.0002, -0.0001)
H18: at (-0.592, 6.664, 4.411); force (0.0000, 0.0000, 0.0000)
H19: at (-1.096, 3.535, 3.314); force (-0.0002, -0.0001, 0.0000)
H20: at (0.362, 6.073, -5.218); force (0.0000, 0.0000, -0.0005)
H21: at (1.628, 2.611, -8.066); force (-0.0001, 0.0002, 0.0001)
H22: at (3.124, -1.974, -6.695); force (-0.0238, 0.0679, 0.0566)
H23: at (4.453, -3.896, -2.632); force (-0.0004, 0.0007, 0.0000)
H24: at (4.138, -2.661, 0.438); force (-0.0001, 0.0002, 0.0004)
H25: at (-0.138, -4.845, -2.758); force (0.0002, 0.0001, 0.0000)
H26: at (1.400, -6.402, -0.253); force (0.0001, 0.0004, -0.0001)
H27: at (-3.427, -1.808, -1.953); force (0.0001, 0.0000, 0.0000)
H28: at (-6.264, 0.318, 1.072); force (0.0001, -0.0001, 0.0000)
H29: at (-5.459, -0.008, 5.672); force (0.0001, -0.0001, -0.0001)
H30: at (-1.807, -2.502, 7.211); force (0.0000, 0.0000, 0.0003)
H31: at (1.011, -4.636, 4.174); force (0.0002, -0.0002, 0.0001)
H32: at (1.896, 1.309, 1.161); force (0.0001, -0.0005, 0.0004)

Bond to hydrogen, length, relaxed length, force on H away from its neighbour:
C1–H17 2.057 2.057 -0.0002
C1–H18 2.055 2.055 0.0000
C1–H19 2.056 2.056 0.0002
C4–H20 2.043 2.043 0.0002
C5–H21 2.042 2.042 -0.0001
C6–H22 2.660 2.048 -0.0915
C8–H23 2.063 2.063 -0.0006
C8–H24 2.063 2.063 0.0003
C9–H25 2.062 2.062 -0.0001
C9–H26 2.064 2.064 -0.0004
C11–H27 2.045 2.045 0.0000
C12–H28 2.044 2.044 -0.0001
C13–H29 2.043 2.043 -0.0002
C14–H30 2.042 2.042 0.0003
C15–H31 2.046 2.046 0.0003
C16–H32 2.040 2.040 0.0005